# Computed vibrations (isolated molecules, harmonic)

## N[C@@H](CBr)CC(F)(F)F, C4H7BrF3N

Vibrational wavenumbers, cm⁻¹: 39, 64, 117, 145, 215, 236, 304, 326, 380, 465, 488, 542, 566, 641, 707, 842, 860, 885, 914, 1014, 1025, 1110, 1146, 1187, 1204, 1258, 1284, 1293, 1319, 1367, 1407, 1439, 1468, 1478, 1665, 3002, 3072, 3097, 3132, 3171, 3511, 3600
Zero-point energy: 74.3 kcal/mol
Entropy at 298.15 K (vibrations below 60 cm^-1 counted as 60): 416.1 J/(mol K)
Rotational constants (GHz): 3.221, 0.380, 0.370

## N[C@@H](CBr)CC1CC1, C6H12BrN

Vibrational wavenumbers, cm⁻¹: 58, 65, 116, 139, 214, 252, 308, 341, 389, 461, 519, 667, 782, 819, 835, 841, 880, 901, 936, 983, 1016, 1039, 1050, 1077, 1119, 1152, 1164, 1199, 1205, 1229, 1241, 1268, 1293, 1320, 1400, 1404, 1434, 1469, 1474, 1479, 1519, 1660, 2979, 3022, 3073, 3098, 3141, 3147, 3162, 3171, 3228, 3241, 3498, 3581
Zero-point energy: 110.2 kcal/mol
Entropy at 298.15 K (vibrations below 60 cm^-1 counted as 60): 408.1 J/(mol K)
Rotational constants (GHz): 4.543, 0.457, 0.450

## N[C@@H](CBr)CCc1ccccc1, C10H14BrN

Vibrational wavenumbers, cm⁻¹: 22, 42, 56, 89, 156, 191, 233, 258, 300, 361, 403, 412, 455, 492, 511, 582, 629, 646, 712, 750, 776, 800, 861, 864, 895, 916, 946, 982, 988, 1006, 1019, 1024, 1051, 1079, 1100, 1138, 1159, 1169, 1176, 1200, 1228, 1246, 1257, 1295, 1326, 1347, 1354, 1376, 1398, 1420, 1471, 1485, 1487, 1504, 1534, 1632, 1654, 1656, 3020, 3032, 3040, 3078, 3087, 3115, 3166, 3168, 3185, 3186, 3195, 3208, 3486, 3576
Zero-point energy: 139.6 kcal/mol
Entropy at 298.15 K (vibrations below 60 cm^-1 counted as 60): 462.3 J/(mol K)
Rotational constants (GHz): 1.498, 0.300, 0.281

## N[C@@H](CC(=O)O)C[N+](=O)[O-], C4H8N2O4

Vibrational wavenumbers, cm⁻¹: 33, 40, 70, 155, 180, 204, 310, 345, 389, 404, 487, 517, 531, 653, 664, 692, 751, 840, 860, 919, 931, 949, 1020, 1101, 1149, 1173, 1197, 1243, 1271, 1332, 1339, 1379, 1416, 1433, 1442, 1460, 1486, 1604, 1655, 1805, 3067, 3076, 3110, 3118, 3191, 3510, 3603, 3769
Zero-point energy: 88.4 kcal/mol
Entropy at 298.15 K (vibrations below 60 cm^-1 counted as 60): 417.2 J/(mol K)
Rotational constants (GHz): 1.908, 0.986, 0.775

## NC(CC(F)(F)F)CC(F)(F)F, C5H7F6N

Vibrational wavenumbers, cm⁻¹: 24, 42, 73, 119, 143, 207, 230, 302, 320, 336, 368, 388, 476, 497, 542, 544, 558, 574, 668, 686, 835, 851, 881, 904, 916, 1022, 1032, 1101, 1129, 1170, 1186, 1213, 1278, 1286, 1297, 1320, 1325, 1349, 1410, 1420, 1457, 1472, 1481, 1677, 3008, 3071, 3075, 3130, 3135, 3533, 3616
Zero-point energy: 83.9 kcal/mol
Entropy at 298.15 K (vibrations below 60 cm^-1 counted as 60): 450.1 J/(mol K)
Rotational constants (GHz): 2.108, 0.387, 0.374

## N[C@@H](CC1CC1)C[N+](=O)[O-], C6H12N2O2

Vibrational wavenumbers, cm⁻¹: 25, 57, 71, 118, 141, 225, 264, 306, 349, 384, 432, 493, 517, 668, 752, 784, 817, 841, 862, 899, 922, 939, 952, 996, 1023, 1049, 1070, 1080, 1151, 1162, 1171, 1206, 1218, 1229, 1277, 1289, 1300, 1352, 1398, 1408, 1420, 1441, 1471, 1475, 1480, 1520, 1600, 1666, 2975, 3023, 3074, 3103, 3141, 3148, 3168, 3182, 3228, 3242, 3504, 3590
Zero-point energy: 118.1 kcal/mol
Entropy at 298.15 K (vibrations below 60 cm^-1 counted as 60): 426.4 J/(mol K)
Rotational constants (GHz): 3.271, 0.586, 0.554